Enthalpies of homolysis, computed (isolated molecules, 298.15 K, ±2 kJ/mol)

C#CC1CCN(SC)C(=O)C1:

{"bond": "C-S", "radicals_formed": "C#CC1CCN([S])C(=O)C1 + [CH3]", "enthalpy_of_homolysis_kj_per_mol": 276.3}
{"bond": "N-S", "radicals_formed": "C#CC1CC[N]C(=O)C1 + C[S]", "enthalpy_of_homolysis_kj_per_mol": 296.6}
{"bond": "C-H", "radicals_formed": "C#C[C]1CCN(SC)C(=O)C1 + [H]", "enthalpy_of_homolysis_kj_per_mol": 365.6}
{"bond": "C-H", "radicals_formed": "C#CC1C[CH]N(SC)C(=O)C1 + [H]", "enthalpy_of_homolysis_kj_per_mol": 387.4}
{"bond": "C-H", "radicals_formed": "C#CC1[CH]C(=O)N(SC)CC1 + [H]", "enthalpy_of_homolysis_kj_per_mol": 397.8}
{"bond": "C-H", "radicals_formed": "C#CC1CCN(S[CH2])C(=O)C1 + [H]", "enthalpy_of_homolysis_kj_per_mol": 398.8}
{"bond": "C-H", "radicals_formed": "C#CC1[CH]CN(SC)C(=O)C1 + [H]", "enthalpy_of_homolysis_kj_per_mol": 423.2}
{"bond": "C-C", "radicals_formed": "[C]#C + CSN1CC[CH]CC1=O", "enthalpy_of_homolysis_kj_per_mol": 518.1}
{"bond": "C-H", "radicals_formed": "[C]#CC1CCN(SC)C(=O)C1 + [H]", "enthalpy_of_homolysis_kj_per_mol": 557.4}

C#CN1CCC(C(=O)O)CC1=O:

{"bond": "C-C", "radicals_formed": "C#CN1CC[CH]CC1=O + O=[C]O", "enthalpy_of_homolysis_kj_per_mol": 377.2}
{"bond": "C-H", "radicals_formed": "C#CN1CC[C](C(=O)O)CC1=O + [H]", "enthalpy_of_homolysis_kj_per_mol": 380.5}
{"bond": "C-H", "radicals_formed": "C#CN1[CH]CC(C(=O)O)CC1=O + [H]", "enthalpy_of_homolysis_kj_per_mol": 391.0}
{"bond": "C-H", "radicals_formed": "C#CN1CCC(C(=O)O)[CH]C1=O + [H]", "enthalpy_of_homolysis_kj_per_mol": 392.6}
{"bond": "C-H", "radicals_formed": "C#CN1C[CH]C(C(=O)O)CC1=O + [H]", "enthalpy_of_homolysis_kj_per_mol": 419.1}
{"bond": "C-O", "radicals_formed": "C#CN1CCC([C]=O)CC1=O + [OH]", "enthalpy_of_homolysis_kj_per_mol": 459.3}
{"bond": "O-H", "radicals_formed": "C#CN1CCC(C([O])=O)CC1=O + [H]", "enthalpy_of_homolysis_kj_per_mol": 462.3}
{"bond": "C-N", "radicals_formed": "[C]#C + O=C1CC(C(=O)O)CC[N]1", "enthalpy_of_homolysis_kj_per_mol": 509.0}
{"bond": "C-H", "radicals_formed": "[C]#CN1CCC(C(=O)O)CC1=O + [H]", "enthalpy_of_homolysis_kj_per_mol": 518.2}